Effects of one substituent (computed, isolated molecules, 298.15 K, machine-learned potential, ±0.5 kcal/mol)

Bond dissociation enthalpy

substituent: molecule | product | bond dissociation enthalpy (kcal/mol)
- chloro: SCNc1cccc(Cl)c1 | SCNc1[c]ccc(Cl)c1 + [H] | 112.9
- hydroxymethyl: OCc1cccc(NCS)c1 | OCc1cc[c]c(NCS)c1 + [H] | 112.2
- methylthio: CSc1cccc(NCS)c1 | CSc1cc[c]c(NCS)c1 + [H] | 113.0
- H: SCNc1ccccc1 | SCNc1[c]cccc1 + [H] | 112.0
- bromo: SCNc1cccc(Br)c1 | SCNc1[c]ccc(Br)c1 + [H] | 112.8
- amino: Nc1cccc(NCS)c1 | Nc1cc[c]c(NCS)c1 + [H] | 113.1
- ethynyl: C#Cc1cccc(NCS)c1 | C#Cc1cc[c]c(NCS)c1 + [H] | 112.5
- hydroxy: Oc1cccc(NCS)c1 | Oc1cc[c]c(NCS)c1 + [H] | 113.1
- phenyl: SCNc1cccc(-c2ccccc2)c1 | SCNc1[c]ccc(-c2ccccc2)c1 + [H] | 112.5
- methylsulfonyl: CS(=O)(=O)c1cccc(NCS)c1 | CS(=O)(=O)c1cc[c]c(NCS)c1 + [H] | 112.8
- methyl: Cc1cccc(NCS)c1 | Cc1cc[c]c(NCS)c1 + [H] | 112.4
- acetoxy: CC(=O)Oc1cccc(NCS)c1 | CC(=O)Oc1cc[c]c(NCS)c1 + [H] | 114.0

substituent: molecule | product | bond dissociation enthalpy (kcal/mol)
- methylsulfonyl: COC(=O)CC(C)CS(C)(=O)=O | [CH2]C(CC(=O)OC)CS(C)(=O)=O + [H] | 102.3
- isopropyl: COC(=O)CC(C)CC(C)C | [CH2]C(CC(=O)OC)CC(C)C + [H] | 101.7
- formyl: COC(=O)CC(C)CC=O | [CH2]C(CC=O)CC(=O)OC + [H] | 101.8
- H: COC(=O)CC(C)C | [CH2]C(C)CC(=O)OC + [H] | 101.9
- methyl: CCC(C)CC(=O)OC | [CH2]C(CC)CC(=O)OC + [H] | 101.6
- acetamido: COC(=O)CC(C)CNC(C)=O | [CH2]C(CNC(C)=O)CC(=O)OC + [H] | 101.9
- phenyl: COC(=O)CC(C)Cc1ccccc1 | [CH2]C(CC(=O)OC)Cc1ccccc1 + [H] | 101.9
- fluoro: COC(=O)CC(C)CF | [CH2]C(CF)CC(=O)OC + [H] | 102.7
- carboxy: COC(=O)CC(C)CC(=O)O | [CH2]C(CC(=O)O)CC(=O)OC + [H] | 102.2
- nitro: COC(=O)CC(C)C[N+](=O)[O-] | [CH2]C(CC(=O)OC)C[N+](=O)[O-] + [H] | 102.3
- acetyl: COC(=O)CC(C)CC(C)=O | [CH2]C(CC(C)=O)CC(=O)OC + [H] | 102.5
- acetoxy: COC(=O)CC(C)COC(C)=O | [CH2]C(COC(C)=O)CC(=O)OC + [H] | 102.0

Proton affinity

substituent: molecule | product | proton affinity (kcal/mol)
- vinyl: C=CCOC(=N)CBr | C=CC[OH+]C(=N)CBr | 181.5
- tert-butyl: CC(C)(C)COC(=N)CBr | CC(C)(C)C[OH+]C(=N)CBr | 183.4
- H: COC(=N)CBr | C[OH+]C(=N)CBr | 175.8
- difluoromethyl: N=C(CBr)OCC(F)F | N=C(CBr)[OH+]CC(F)F | 175.7
- dimethylphosphino: CP(C)COC(=N)CBr | CP(C)C[OH+]C(=N)CBr | 183.0
- cyano: N#CCOC(=N)CBr | N#CC[OH+]C(=N)CBr | 168.0